Enthalpies of isomers, computed (isolated molecules, 298.15 K)

**C7H9NO2 (±0.8 kJ/mol)**

isomer: enthalpy above the lowest of these (kJ/mol)
COCC(=O)/C=C\CC#N: 5
COCC(=O)/C=C/CC#N: 0

**C10H13N3O (±1 kJ/mol)**

CN(C)/C=N\C(=O)Cc1ccncc1: 20
CN(C)/C=N/C(=O)Cc1ccncc1: 0

**C7H16BrN3O3S (±1 kJ/mol)**

CS(=O)(=O)[C@@H]1C[C@@](Br)(NO)[C@@H]1[C@@H](N)CN: 25
CS(=O)(=O)[C@@H]1C[C@](Br)(NO)[C@H]1[C@@H](N)CN: 20
CS(=O)(=O)[C@@H]1C[C@@](Br)(NO)[C@H]1[C@@H](N)CN: 7
CS(=O)(=O)[C@@H]1C[C@@](Br)(NO)[C@H]1[C@H](N)CN: 0

**C2H6FNO2Si (±1.4 kJ/mol)**

O=[N+]([O-])[C@@H](F)C[SiH3]: 363
O=C(O)[C@@H](F)N[SiH3]: 0

**C9H13N7O2S (±3 kJ/mol)**

CC(C)OC#Cn1nnc(NOC#N)c1SCNN: 543
N[C@@H](n1cc(CCc2ccnnc2)nn1)S(N)(=O)=O: 0

**C7H14 (±1.4 kJ/mol)**

CC(C)C1CCC1: 23
CC/C=C/C(C)C: 2
C=CCC(C)(C)C: 0

**C10H12ClNO (±2 kJ/mol)**

C/N=C(/COC)c1ccc(Cl)cc1: 194
C/N=C(/CCCl)Oc1ccccc1: 137
Nc1ccc(CC[C@@H](Cl)C=O)cc1: 84
Nc1ccc([C@@H](Cl)CCC=O)cc1: 76
CC(=O)NCCc1ccc(Cl)cc1: 19
NC(=O)CC[C@@H](Cl)c1ccccc1: 0

**C11H20N2 (±1 kJ/mol)**

C1C[C@@H]2CCNC[C@]23CNC[C@H]3C1: 76
C1C[C@@H]2CCNC[C@@]23CNC[C@H]3C1: 11
C1C[C@@H]2CCNC[C@@]23CNC[C@@H]3C1: 9
C1C[C@@H]2CCNC[C@]23CNC[C@@H]3C1: 0